One bond to hydrogen stretched or pressed, computed positions (Å) and forces (kJ/mol/Å, ±0.9). Atoms in the order of the SMILES, hydrogens last

molecule                                 bond    relaxed length (Å)  length (Å)  force on H, away from its neighbour (kJ/mol/Å)  energy above the relaxed shape (kJ/mol)
C#C/C=C/S(C)(=O)=O                       C6–H13  1.087               0.956       630.1                                           36.4
C[S@](=O)/C=C/[C@H]1C[C@@H]1[Si](C)(C)C  C1–H15  1.088               1.001       361.3                                           14.5
C=COC(=O)CC1CC1                          C8–H17  1.080               1.404       -451.9                                          99.1
C[C@H](Cc1ccc(N)cc1)OC(=O)CCCl           N8–H25  1.006               1.307       -536.2                                          110.1

# C#C/C=C/S(C)(=O)=O

atom  x (Å)   y (Å)   z (Å)   Fx (kJ/mol/Å)  Fy (kJ/mol/Å)  Fz (kJ/mol/Å)
C1    -0.999  -3.630  -0.285  2.2            3.5            -0.2
C2    -0.418  -2.573  -0.219  -2.6           -5.1           0.3
C3    0.291   -1.345  -0.127  1.3            0.8            -0.6
C4    -0.236  -0.171  -0.490  1.2            0.9            -1.2
S5    0.746   1.282   -0.410  -5.8           -11.4          -2.8
C6    -0.040  2.232   0.852   -309.4         -517.6         -28.0
O7    2.050   0.916   0.058   -0.1           1.6            0.4
O8    0.584   1.981   -1.649  0.3            0.5            1.9
H9    -1.513  -4.557  -0.349  -0.2           0.0            0.2
H10   1.309   -1.365  0.243   -0.8           -0.3           -0.1
H11   -1.234  -0.053  -0.890  0.4            -0.2           -0.1
H12   0.019   1.692   1.793   -4.8           -5.9           -3.9
H13   0.446   3.054   0.903   319.7          541.9          34.4
H14   -1.071  2.423   0.566   -1.5           -9.0           -0.2

# C[S@](=O)/C=C/[C@H]1C[C@@H]1[Si](C)(C)C

atom  x (Å)   y (Å)   z (Å)   Fx (kJ/mol/Å)  Fy (kJ/mol/Å)  Fz (kJ/mol/Å)
C1    0.515   4.774   -2.351  289.3          49.8           178.2
S2    0.231   4.308   -0.637  3.6            1.5            2.1
O3    1.553   4.319   0.032   0.6            -0.2           2.3
C4    -0.181  2.615   -0.961  2.8            -3.9           1.2
C5    0.586   1.652   -0.449  -1.2           4.7            -2.0
C6    0.333   0.214   -0.581  -0.1           -0.6           2.1
C7    1.512   -0.719  -0.607  1.2            -0.4           -0.3
C8    0.639   -0.678  0.619   0.1            0.1            -1.5
Si9   -0.501  -2.077  1.066   -0.7           -2.0           1.1
C10   -1.150  -2.871  -0.498  0.4            -1.5           0.6
C11   -1.926  -1.405  2.068   0.2            0.7            -0.8
C12   0.442   -3.343  2.064   -0.5           0.4            -1.7
H13   1.326   4.162   -2.739  4.7            1.6            4.1
H14   0.789   5.826   -2.352  5.5            -1.3           3.1
H15   -0.327  4.635   -2.875  -303.8         -50.9          -188.8
H16   -1.096  2.439   -1.513  -0.1           0.1            -0.3
H17   1.465   1.960   0.112   -1.6           -0.7           -0.4
H18   -0.518  -0.063  -1.190  -0.2           0.4            -0.1
H19   1.448   -1.579  -1.259  -0.3           0.1            0.2
H20   2.493   -0.269  -0.545  -0.5           -0.4           -0.2
H21   1.072   -0.134  1.453   0.5            0.8            0.2
H22   -0.343  -3.252  -1.126  0.1            -0.2           0.0
H23   -1.743  -2.178  -1.095  -0.7           1.2            -0.8
H24   -1.792  -3.716  -0.245  0.3            0.8            -0.1
H25   -1.572  -0.938  2.988   -0.1           -0.1           0.0
H26   -2.477  -0.651  1.504   -0.3           -0.2           0.5
H27   -2.625  -2.196  2.343   0.4            0.2            0.0
H28   1.273   -3.753  1.490   0.5            -0.2           -0.4
H29   0.851   -2.901  2.973   0.1            0.6            1.4
H30   -0.205  -4.171  2.357   -0.1           -0.4           0.5

# C=COC(=O)CC1CC1

atom  x (Å)   y (Å)   z (Å)   Fx (kJ/mol/Å)  Fy (kJ/mol/Å)  Fz (kJ/mol/Å)
C1    0.816   -3.346  -2.337  -0.4           -2.9           -0.4
C2    0.603   -2.053  -2.145  -0.3           3.9            0.7
O3    0.538   -1.555  -0.859  0.1            -0.9           1.8
C4    0.354   -0.212  -0.720  -0.7           2.6            -3.3
O5    0.230   0.544   -1.642  0.7            0.0            1.3
C6    0.357   0.154   0.739   3.2            -1.5           2.5
C7    0.009   1.593   0.980   -15.4          -20.1          -6.8
C8    -1.433  1.982   1.097   -253.6         -292.1         -22.6
C9    -0.549  1.986   2.316   -16.4          -11.9          3.4
H10   0.940   -4.027  -1.509  0.2            0.3            -0.3
H11   0.864   -3.728  -3.344  -0.2           -0.1           0.0
H12   0.470   -1.318  -2.923  -0.1           0.0            -0.1
H13   -0.342  -0.508  1.254   -1.2           1.8            0.1
H14   1.347   -0.092  1.129   2.9            -0.2           0.7
H15   0.656   2.307   0.493   -2.0           1.5            -5.4
H16   -1.737  2.932   0.686   -22.2          -16.1          -4.7
H17   -2.389  0.960   0.988   305.4          331.6          32.4
H18   -0.698  1.204   3.046   3.4            0.7            -0.7
H19   -0.257  2.939   2.726   -3.7           3.4            1.5

# C[C@H](Cc1ccc(N)cc1)OC(=O)CCCl

atom  x (Å)   y (Å)   z (Å)   Fx (kJ/mol/Å)  Fy (kJ/mol/Å)  Fz (kJ/mol/Å)
C1    0.679   2.033   0.946   -2.1           2.0            1.0
C2    0.337   0.563   0.932   -0.5           -1.6           -0.8
C3    -0.900  0.237   0.101   -0.8           1.9            2.3
C4    -0.638  0.395   -1.371  -2.1           3.6            0.1
C5    -1.066  1.515   -2.078  -2.5           -3.3           1.9
C6    -0.784  1.669   -3.430  -0.7           6.4            -5.7
C7    -0.053  0.697   -4.114  38.5           -17.1          -5.5
N8    0.185   0.816   -5.486  353.1          -283.0         -163.4
C9    0.377   -0.432  -3.413  -7.2           2.3            10.5
C10   0.087   -0.575  -2.064  1.2            -3.8           -5.6
O11   0.093   0.193   2.313   0.0            1.8            -1.1
C12   0.266   -1.099  2.615   0.0            -0.3           1.0
O13   0.620   -1.944  1.830   -0.2           -0.6           -0.3
C14   -0.035  -1.358  4.069   3.5            -0.4           -0.5
C15   0.235   -2.803  4.423   0.4            -1.0           1.1
Cl16  -0.117  -3.083  6.151   -0.5           0.1            -0.1
H17   -0.149  2.609   1.360   1.8            -0.9           -1.0
H18   1.566   2.215   1.549   0.8            0.0            0.5
H19   0.869   2.375   -0.069  -0.3           -0.2           0.3
H20   1.177   -0.031  0.574   -0.1           0.3            -0.1
H21   -1.715  0.891   0.417   1.1            -1.3           -0.5
H22   -1.192  -0.792  0.315   0.1            -0.2           -0.5
H23   -1.635  2.282   -1.568  0.5            -0.6           -1.1
H24   -1.136  2.544   -3.960  0.6            1.3            0.6
H25   1.236   0.161   -5.903  -416.6         286.0          181.1
H26   0.194   1.764   -5.822  31.6           7.7            -11.7
H27   0.932   -1.201  -3.932  3.3            0.1            -2.1
H28   0.428   -1.459  -1.538  0.2            0.2            0.3
H29   -1.076  -1.100  4.260   -1.6           0.3            0.3
H30   0.569   -0.687  4.679   -0.8           -0.7           -0.6
H31   1.275   -3.066  4.261   -0.4           0.4            -0.1
H32   -0.390  -3.480  3.853   -0.2           0.6            0.0